# Computed bond dissociation enthalpy by substituent (gas phase, 298.15 K, ±2 kJ/mol)

substituent     molecule            product                    bond dissociation enthalpy (kJ/mol)
H               CSSCC(F)F           C[S] + FC(F)C[S]           271
difluoromethyl  FC(F)CSSCC(F)F      FC(F)C[S] + FC(F)C[S]      273
propargyl       C#CCCSSCC(F)F       C#CCC[S] + FC(F)C[S]       275
ethyl           CCCSSCC(F)F         CCC[S] + FC(F)C[S]         276
allyl           C=CCCSSCC(F)F       C=CCC[S] + FC(F)C[S]       277
methylthio      CSCSSCC(F)F         CSC[S] + FC(F)C[S]         277
benzyl          FC(F)CSSCCc1ccccc1  FC(F)C[S] + [S]CCc1ccccc1  282

substituent       molecule                        product                                  bond dissociation enthalpy (kJ/mol)
propynyl          CC#CCN(C)N=O                    CC#C[CH]N(C)N=O + [H]                    332
ethynyl           C#CCN(C)N=O                     C#C[CH]N(C)N=O + [H]                     333
vinyl             C=CCN(C)N=O                     C=C[CH]N(C)N=O + [H]                     340
2-furyl           CN(Cc1ccco1)N=O                 CN([CH]c1ccco1)N=O + [H]                 340
acetyl            CC(=O)CN(C)N=O                  CC(=O)[CH]N(C)N=O + [H]                  349
4-nitrophenyl     CN(Cc1ccc([N+](=O)[O-])cc1)N=O  CN([CH]c1ccc([N+](=O)[O-])cc1)N=O + [H]  351
4-aminophenyl     CN(Cc1ccc(N)cc1)N=O             CN([CH]c1ccc(N)cc1)N=O + [H]             352
4-methoxyphenyl   COc1ccc(CN(C)N=O)cc1            COc1ccc([CH]N(C)N=O)cc1 + [H]            354
4-methylphenyl    Cc1ccc(CN(C)N=O)cc1             Cc1ccc([CH]N(C)N=O)cc1 + [H]             354
4-pyridyl         CN(Cc1ccncc1)N=O                CN([CH]c1ccncc1)N=O + [H]                354
isopropenyl       C=C(C)CN(C)N=O                  C=C(C)[CH]N(C)N=O + [H]                  355
phenyl            CN(Cc1ccccc1)N=O                CN([CH]c1ccccc1)N=O + [H]                355
4-fluorophenyl    CN(Cc1ccc(F)cc1)N=O             CN([CH]c1ccc(F)cc1)N=O + [H]             356
4-chlorophenyl    CN(Cc1ccc(Cl)cc1)N=O            CN([CH]c1ccc(Cl)cc1)N=O + [H]            359
methoxycarbonyl   COC(=O)CN(C)N=O                 COC(=O)[CH]N(C)N=O + [H]                 360
silyl             CN(C[SiH3])N=O                  CN([CH][SiH3])N=O + [H]                  360
carbamoyl         CN(CC(N)=O)N=O                  CN([CH]C(N)=O)N=O + [H]                  363
acetamido         CC(=O)NCN(C)N=O                 CC(=O)N[CH]N(C)N=O + [H]                 365
chloromethyl      CN(CCCl)N=O                     CN([CH]CCl)N=O + [H]                     374
hydroxymethyl     CN(CCO)N=O                      CN([CH]CO)N=O + [H]                      375
benzyl            CN(CCc1ccccc1)N=O               CN([CH]Cc1ccccc1)N=O + [H]               375
H                 CN(C)N=O                        [CH2]N(C)N=O + [H]                       375
dimethylamino     CN(C)CN(C)N=O                   CN(C)[CH]N(C)N=O + [H]                   376
isopropyl         CC(C)CN(C)N=O                   CC(C)[CH]N(C)N=O + [H]                   377
methoxy           COCN(C)N=O                      CO[CH]N(C)N=O + [H]                      378
methoxymethyl     COCCN(C)N=O                     COC[CH]N(C)N=O + [H]                     379
oxiranyl          CN(CC1CO1)N=O                   CN([CH]C1CO1)N=O + [H]                   380
2-oxopropyl       CC(=O)CCN(C)N=O                 CC(=O)C[CH]N(C)N=O + [H]                 381
2-hydroxyethyl    CN(CCCO)N=O                     CN([CH]CCO)N=O + [H]                     382
chloro            CN(CCl)N=O                      CN([CH]Cl)N=O + [H]                      383
carboxymethyl     CN(CCC(=O)O)N=O                 CN([CH]CC(=O)O)N=O + [H]                 384
tert-butyl        CN(CC(C)(C)C)N=O                CN([CH]C(C)(C)C)N=O + [H]                384
nitro             CN(C[N+](=O)[O-])N=O            CN([CH][N+](=O)[O-])N=O + [H]            386
trifluoromethyl   CN(CC(F)(F)F)N=O                CN([CH]C(F)(F)F)N=O + [H]                386
methylsulfinyl    CN(CS(C)=O)N=O                  CN([CH]S(C)=O)N=O + [H]                  387
difluoromethyl    CN(CC(F)F)N=O                   CN([CH]C(F)F)N=O + [H]                   389
methylsulfonyl    CN(CS(C)(=O)=O)N=O              CN([CH]S(C)(=O)=O)N=O + [H]              393
fluoro            CN(CF)N=O                       CN([CH]F)N=O + [H]                       403
trifluoromethoxy  CN(COC(F)(F)F)N=O               CN([CH]OC(F)(F)F)N=O + [H]               404
acetoxy           CC(=O)OCN(C)N=O                 CC(=O)O[CH]N(C)N=O + [H]                 404

substituent    molecule                    product                              bond dissociation enthalpy (kJ/mol)
H              N#CCC[N+](=O)[O-]           N#CC[CH][N+](=O)[O-] + [H]           409
bromo          N#CC(Br)C[N+](=O)[O-]       N#CC(Br)[CH][N+](=O)[O-] + [H]       409
methyl         CC(C#N)C[N+](=O)[O-]        CC(C#N)[CH][N+](=O)[O-] + [H]        412
dimethylamino  CN(C)C(C#N)C[N+](=O)[O-]    CN(C)C(C#N)[CH][N+](=O)[O-] + [H]    420
hydroxy        N#CC(O)C[N+](=O)[O-]        N#CC(O)[CH][N+](=O)[O-] + [H]        421
acetoxy        CC(=O)OC(C#N)C[N+](=O)[O-]  CC(=O)OC(C#N)[CH][N+](=O)[O-] + [H]  423
carboxy        N#CC(C[N+](=O)[O-])C(=O)O   N#CC([CH][N+](=O)[O-])C(=O)O + [H]   424